Conformers (calculated, isolated molecules, atoms numbered as in the SMILES, hydrogens last, from a machine-learned potential, ±0.1 kcal/mol):

**COC(=O)O/N=C\[C@@H]1NCC[C@](O)(F)N1**

| conformer | shape | energy above the lowest (kcal/mol) |
| --- | --- | --- |
| 1 | C1-O2-C3-O4 0°; O2-C3-O5-N6 -180°; C3-O5-N6-C7 -180°; N6-C7-C8-N9 65°; C11-C12-O13-H26 170°; C7 on C8 equatorial; O13 on C12 axial; F14 on C12 equatorial | 0.00 |
| 2 | C1-O2-C3-O4 0°; O2-C3-O5-N6 -179°; C3-O5-N6-C7 -177°; N6-C7-C8-N9 -66°; C11-C12-O13-H26 177°; C7 on C8 axial; O13 on C12 equatorial; F14 on C12 axial | 0.56 |
| 3 | C1-O2-C3-O4 0°; O2-C3-O5-N6 4°; C3-O5-N6-C7 -177°; N6-C7-C8-N9 -65°; C11-C12-O13-H26 177°; C7 on C8 axial; O13 on C12 equatorial; F14 on C12 axial | 1.46 |
| 4 | C1-O2-C3-O4 0°; O2-C3-O5-N6 -180°; C3-O5-N6-C7 178°; N6-C7-C8-N9 -151°; C11-C12-O13-H26 176°; C7 on C8 axial; O13 on C12 equatorial; F14 on C12 axial | 2.84 |
| 5 | C1-O2-C3-O4 -1°; O2-C3-O5-N6 176°; C3-O5-N6-C7 173°; N6-C7-C8-N9 -79°; C11-C12-O13-H26 179°; C7 on C8 axial; O13 on C12 equatorial; F14 on C12 axial | 2.94 |

**COC(=O)O/N=C/c1cc(S)c(C(C)=O)cn1**

| conformer | shape | energy above the lowest (kcal/mol) |
| --- | --- | --- |
| 1 | C1-O2-C3-O4 0°; O2-C3-O5-N6 178°; C3-O5-N6-C7 179°; N6-C7-C8-C9 0°; C9-C10-S11-H23 -180° | 0.00 |
| 2 | C1-O2-C3-O4 0°; O2-C3-O5-N6 0°; C3-O5-N6-C7 -177°; N6-C7-C8-C9 4°; C9-C10-S11-H23 180° | 1.49 |
| 3 | C1-O2-C3-O4 0°; O2-C3-O5-N6 179°; C3-O5-N6-C7 179°; N6-C7-C8-C9 1°; C9-C10-S11-H23 5° | 3.38 |

**COC(=O)O/N=C\c1cc(S)c(C(C)=O)cn1**

| conformer | shape | energy above the lowest (kcal/mol) |
| --- | --- | --- |
| 1 | C1-O2-C3-O4 -1°; O2-C3-O5-N6 179°; C3-O5-N6-C7 177°; N6-C7-C8-C9 2°; C9-C10-S11-H23 179° | 0.00 |
| 2 | C1-O2-C3-O4 0°; O2-C3-O5-N6 -179°; C3-O5-N6-C7 179°; N6-C7-C8-C9 12°; C9-C10-S11-H23 179° | 0.06 |
| 3 | C1-O2-C3-O4 0°; O2-C3-O5-N6 1°; C3-O5-N6-C7 178°; N6-C7-C8-C9 4°; C9-C10-S11-H23 180° | 1.22 |
| 4 | C1-O2-C3-O4 0°; O2-C3-O5-N6 179°; C3-O5-N6-C7 178°; N6-C7-C8-C9 2°; C9-C10-S11-H23 4° | 3.52 |
| 5 | C1-O2-C3-O4 0°; O2-C3-O5-N6 -179°; C3-O5-N6-C7 -178°; N6-C7-C8-C9 -4°; C9-C10-S11-H23 4° | 3.53 |